Electron affinities of radicals (computed, gas phase, 298.15 K, machine-learned potential, ±0.5 kcal/mol)

radical: anion | electron affinity (kcal/mol)
CP(C)[CH]C(=O)NCC1CCC1: CP(C)[CH-]C(=O)NCC1CCC1 | 45.5
CP(C)CC(=O)[N]CC1CCC1: CP(C)CC(=O)[N-]CC1CCC1 | 66.8
CP(C)(=O)[CH]C(=O)NC[N+](=O)[O-]: CP(C)(=O)[CH-]C(=O)NC[N+](=O)[O-] | 67.4
CP(C)(=O)CC(=O)[N]C[N+](=O)[O-]: CP(C)(=O)CC(=O)[N-]C[N+](=O)[O-] | 90.3